Calculated reaction enthalpies from bond strengths (isolated molecules, 298.15 K, bond dissociation enthalpies in kJ/mol, machine-learned potential, ±2 kJ/mol):

ON=CC1CCSCC1 + O -> OC=NO + C1CCSCC1
Broken: C-C in ON=CC1CCSCC1 402.2, O-H in O 496.4
Formed: C-O in OC=NO 466.2, C-H in C1CCSCC1 414.6
ΔH = 898.6 - 880.8 = 17.8 kJ/mol

CC(=O)CC(=O)CBr + CCl -> C + O=C(CCl)CC(=O)CBr
Broken: H-C in CC(=O)CC(=O)CBr 404.3, C-Cl in CCl 349.7
Formed: H-C in C 438.0, C-Cl in O=C(CCl)CC(=O)CBr 319.3
ΔH = 754.0 - 757.3 = -3.3 kJ/mol

OCc1cccc(F)n1 + N -> Nc1cccc(CO)n1 + F
Broken: C-F in OCc1cccc(F)n1 530.4, N-H in N 448.6
Formed: C-N in Nc1cccc(CO)n1 443.5, F-H in F 570.3
ΔH = 979.0 - 1013.8 = -34.8 kJ/mol

CC(=O)Oc1cscn1 + CCl -> C + CC(=O)Oc1ncsc1Cl
Broken: H-C in CC(=O)Oc1cscn1 497.6, C-Cl in CCl 349.7
Formed: H-C in C 438.0, C-Cl in CC(=O)Oc1ncsc1Cl 404.1
ΔH = 847.3 - 842.1 = 5.2 kJ/mol

C1=CC(C2CC2)CC1 + OO -> O + OC1C=CC(C2CC2)C1
Broken: H-C in C1=CC(C2CC2)CC1 354.0, O-O in OO 209.5
Formed: H-O in O 496.4, C-O in OC1C=CC(C2CC2)C1 337.9
ΔH = 563.5 - 834.3 = -270.8 kJ/mol